Tautomers, calculated (isolated molecules, 298.15 K, ±1.9 kJ/mol):

tautomer A: tautomer B; ΔH (A to B) (kJ/mol); ΔG (A to B) (kJ/mol); B at equilibrium (%)
- CN(C)COC(O)=CC#N: CN(C)COC(=O)CC#N; -70; -76; >99
- CN(C)COC(O)=CC(C)(C)C: CN(C)COC(=O)CC(C)(C)C; -113; -112; >99
- CN(C)COC(O)=CC1CC1: CN(C)COC(=O)CC1CC1; -109; -110; >99
- CN(C)COC(O)=CCc1ccccc1: CN(C)COC(=O)CCc1ccccc1; -112; -111; >99
- CN(C)COC(O)=CCl: CN(C)COC(=O)CCl; -92; -95; >99
- CN(C)COC(O)=CN: CN(C)COC(=O)CN; -101; -107; >99
- CN(C)COC(O)C=N: CN(C)COC(=O)CN; -92; -95; >99